# Isomers of C8H17PSi, calculated (gas phase, 298.15 K, from a machine-learned potential, ±0.8 kJ/mol)

{"isomer": "CP(C)[C@@H]1CCC=C[C@@H]1[SiH3]", "enthalpy_above_the_lowest_of_these_kj_per_mol": 0.0}
{"isomer": "CP(C)[C@@H]1CCC=C[C@H]1[SiH3]", "enthalpy_above_the_lowest_of_these_kj_per_mol": 1.7}